Electron affinities of radicals, calculated (isolated molecules, 298.15 K, ±0.6 kcal/mol)

radical: anion; electron affinity (kcal/mol)
CC(=O)[CH]OC(=O)c1cccc(N(C)C)c1: CC(=O)[CH-]OC(=O)c1cccc(N(C)C)c1; 46.0
CC(=O)[CH]OC(=O)c1cccc(C)c1: CC(=O)[CH-]OC(=O)c1cccc(C)c1; 46.6
CC(=O)[CH]OC(=O)c1cccc(C(C)C)c1: CC(=O)[CH-]OC(=O)c1cccc(C(C)C)c1; 47.0
[CH2]C(=O)COC(=O)c1cccc(N(C)C)c1: [CH2-]C(=O)COC(=O)c1cccc(N(C)C)c1; 49.7
[CH2]C(=O)COC(=O)c1cccc(C)c1: [CH2-]C(=O)COC(=O)c1cccc(C)c1; 50.1
CC(=O)[CH]OC(=O)c1cccc(NC(C)=O)c1: CC(=O)[CH-]OC(=O)c1cccc(NC(C)=O)c1; 50.3
CC(=O)[CH]OC(=O)c1cccc(C(F)(F)F)c1: CC(=O)[CH-]OC(=O)c1cccc(C(F)(F)F)c1; 51.7
[CH2]C(=O)COC(=O)c1cccc(C(C)C)c1: [CH2-]C(=O)COC(=O)c1cccc(C(C)C)c1; 51.8
CC(=O)[CH]OC(=O)c1cccc(C(C)=O)c1: CC(=O)[CH-]OC(=O)c1cccc(C(C)=O)c1; 52.0
[CH2]C(=O)Nc1cccc(C(=O)OCC(C)=O)c1: [CH2-]C(=O)Nc1cccc(C(=O)OCC(C)=O)c1; 52.5
CC(=O)[CH]OC(=O)c1cccc(C(N)=O)c1: CC(=O)[CH-]OC(=O)c1cccc(C(N)=O)c1; 53.1
[CH2]C(=O)COC(=O)c1cccc(C(F)(F)F)c1: [CH2-]C(=O)COC(=O)c1cccc(C(F)(F)F)c1; 54.1
[CH2]C(=O)COC(=O)c1cccc(NC(C)=O)c1: [CH2-]C(=O)COC(=O)c1cccc(NC(C)=O)c1; 55.4
[CH2]C(=O)c1cccc(C(=O)OCC(C)=O)c1: [CH2-]C(=O)c1cccc(C(=O)OCC(C)=O)c1; 55.4
[CH2]C(=O)COC(=O)c1cccc(C(C)=O)c1: [CH2-]C(=O)COC(=O)c1cccc(C(C)=O)c1; 56.8
[CH2]C(=O)COC(=O)c1cccc(C(N)=O)c1: [CH2-]C(=O)COC(=O)c1cccc(C(N)=O)c1; 63.1
CC(=O)COC(=O)c1cccc([N]C(C)=O)c1: CC(=O)COC(=O)c1cccc([N-]C(C)=O)c1; 70.7
CC(=O)COC(=O)c1cccc(C([NH])=O)c1: CC(=O)COC(=O)c1cccc(C([NH-])=O)c1; 78.4